Calculated conformers (gas phase, atoms numbered as in the SMILES, hydrogens last, ±0.1 kcal/mol):

CC(=O)N[C@@H]1CCC[C@@H](S)C[C@@]1(C)F

{"conformer": "1", "shape": "C1-C2-N4-C5 177°; C2-N4-C5-C6 -129°; C8-C9-S10-H27 -62°", "energy_above_the_lowest_kcal_per_mol": 0.00}
{"conformer": "2", "shape": "C1-C2-N4-C5 175°; C2-N4-C5-C6 -129°; C8-C9-S10-H27 173°", "energy_above_the_lowest_kcal_per_mol": 0.02}
{"conformer": "3", "shape": "C1-C2-N4-C5 176°; C2-N4-C5-C6 -131°; C8-C9-S10-H27 67°", "energy_above_the_lowest_kcal_per_mol": 0.34}
{"conformer": "4", "shape": "C1-C2-N4-C5 170°; C2-N4-C5-C6 -128°; C8-C9-S10-H27 67°", "energy_above_the_lowest_kcal_per_mol": 0.37}
{"conformer": "5", "shape": "C1-C2-N4-C5 -169°; C2-N4-C5-C6 -78°; C8-C9-S10-H27 62°", "energy_above_the_lowest_kcal_per_mol": 1.29}

CC(=O)N[C@@H]1CCC[C@@H](S)C[C@]1(C)F

{"conformer": "1", "shape": "C1-C2-N4-C5 179°; C2-N4-C5-C6 -84°; C8-C9-S10-H27 61°", "energy_above_the_lowest_kcal_per_mol": 0.00}
{"conformer": "2", "shape": "C1-C2-N4-C5 173°; C2-N4-C5-C6 -83°; C8-C9-S10-H27 -48°", "energy_above_the_lowest_kcal_per_mol": 0.14}
{"conformer": "3", "shape": "C1-C2-N4-C5 -179°; C2-N4-C5-C6 -131°; C8-C9-S10-H27 -62°", "energy_above_the_lowest_kcal_per_mol": 0.83}
{"conformer": "4", "shape": "C1-C2-N4-C5 175°; C2-N4-C5-C6 -79°; C8-C9-S10-H27 57°", "energy_above_the_lowest_kcal_per_mol": 0.99}
{"conformer": "5", "shape": "C1-C2-N4-C5 -179°; C2-N4-C5-C6 -131°; C8-C9-S10-H27 65°", "energy_above_the_lowest_kcal_per_mol": 1.00}